Distorted molecules: calculated forces (eV/Å, ±0.009) and positions (Å); atoms in the order of the SMILES, hydrogens last

**CC(C)[C@@H]1COC(=O)[C@H]1N(C)C**

Energy above the relaxed shape: 4.721 eV

atom Fx Fy Fz x y z
C1 -5.461 0.440 2.430 -1.026 1.946 -2.175
C2 2.401 -0.504 -2.030 -1.093 0.804 -1.166
C3 -4.888 3.069 4.310 -1.976 1.042 -0.081
C4 -5.784 -7.624 -6.121 0.393 0.505 -0.625
C5 2.006 3.824 -0.627 1.224 0.101 -1.816
O6 3.948 -1.840 0.867 2.146 -0.831 -1.382
C7 -6.502 2.682 -2.309 1.879 -1.404 -0.178
O8 3.188 -2.086 1.031 2.351 -2.242 0.462
C9 3.253 3.429 2.697 0.373 -0.876 0.067
N10 0.253 -0.841 4.016 0.050 -0.641 1.446
C11 1.551 1.474 -11.895 1.119 0.007 2.335
C12 3.858 -1.399 0.331 -0.296 -1.890 2.143
H13 3.194 -1.100 -3.790 -0.595 1.727 -3.028
H14 1.609 -0.262 1.525 -2.095 2.172 -2.642
H15 0.608 1.292 0.209 -0.693 2.813 -1.683
H16 0.813 0.079 0.391 -1.499 -0.064 -1.735
H17 0.103 0.519 -1.448 -2.091 0.255 0.726
H18 0.133 -0.989 -1.033 -1.683 1.935 0.584
H19 2.693 -1.521 0.369 -3.102 1.463 -0.387
H20 2.862 5.311 3.954 0.826 1.178 -0.125
H21 -1.286 -0.023 -0.988 0.758 -0.394 -2.620
H22 -1.239 -2.405 0.739 1.822 1.072 -2.238
H23 -1.226 -1.524 -1.330 -0.371 -1.501 -0.277
H24 -3.331 1.248 8.316 0.867 0.125 3.215
H25 0.567 0.198 -0.481 2.014 -0.602 2.357
H26 0.528 -2.985 2.054 1.216 1.127 1.764
H27 0.088 0.862 0.356 -0.620 -1.827 3.169
H28 -1.817 -1.108 -1.502 -1.052 -2.397 1.668
H29 -2.125 1.787 -0.042 0.653 -2.674 2.169

Bond to hydrogen, length, relaxed length, force on H away from its neighbour:
C1–H13 0.980 1.089 4.947
C1–H14 1.188 1.089 -2.097
C1–H15 1.051 1.093 1.356
C2–H16 1.114 1.097 -0.557
C3–H17 1.133 1.087 -1.402
C3–H18 1.151 1.093 -1.330
C3–H19 1.240 1.089 -3.052
C4–H20 0.944 1.094 7.196
C5–H21 1.053 1.092 1.334
C5–H22 1.216 1.085 -2.786
C9–H23 1.031 1.096 2.253
C11–H24 0.923 1.088 8.998
C11–H25 1.083 1.096 0.348
C11–H26 1.261 1.089 -3.541
C12–H27 1.078 1.090 0.363
C12–H28 1.027 1.089 2.580
C12–H29 1.231 1.095 -2.777

**OB(O)c1cc(-c2ccco2)n[nH]1**

Energy above the relaxed shape: 0.468 eV

atom Fx Fy Fz x y z
O1 -0.544 -1.220 0.318 2.706 2.583 1.293
B2 -0.579 0.290 -1.053 1.903 2.686 0.221
O3 -0.058 -0.557 0.355 1.903 3.769 -0.648
C4 1.403 1.124 0.637 0.892 1.535 -0.121
C5 -1.512 -0.260 -1.464 0.659 0.340 0.513
C6 1.649 -0.279 2.251 -0.397 -0.237 -0.296
C7 -1.025 -1.557 -0.179 -1.052 -1.490 -0.077
C8 0.967 -0.376 1.759 -2.014 -2.183 -0.808
C9 3.495 2.554 2.114 -2.271 -3.430 -0.109
C10 -1.089 -0.189 -0.448 -1.380 -3.388 0.987
O11 -1.068 -0.475 -1.479 -0.663 -2.211 1.049
N12 -1.344 1.162 -2.580 -0.708 0.535 -1.276
N13 0.501 -1.911 2.243 0.072 1.617 -1.203
H14 0.795 0.994 0.182 3.307 3.280 1.452
H15 0.008 0.097 -0.032 2.547 4.442 -0.431
H16 0.382 -0.006 0.507 1.095 -0.104 1.370
H17 -0.290 0.295 -0.597 -2.452 -1.845 -1.707
H18 -1.146 -1.279 -0.510 -2.909 -4.212 -0.322
H19 -0.148 0.539 -0.774 -1.208 -4.071 1.836
H20 -0.397 1.054 -1.248 0.034 2.377 -1.806

Bond to hydrogen, length, relaxed length, force on H away from its neighbour:
O1–H14 0.934 0.958 1.284
O3–H15 0.956 0.958 0.066
C5–H16 1.059 1.076 0.570
C8–H17 1.056 1.075 0.723
C9–H18 1.031 1.074 1.784
C10–H19 1.103 1.074 -0.952
N13–H20 0.971 1.005 1.616

**C=C/C=N\COC**

Energy above the relaxed shape: 3.140 eV

atom Fx Fy Fz x y z
C1 17.120 -6.035 -2.456 -1.261 2.787 -1.678
C2 -3.752 3.558 -1.123 -0.425 1.526 -1.246
C3 1.878 1.268 -0.314 -1.187 0.535 -0.418
N4 -0.079 -1.123 -0.058 -0.690 -0.463 0.194
C5 -0.231 4.418 4.514 0.696 -0.909 -0.090
O6 0.541 -2.302 -1.750 0.971 -2.080 0.506
C7 3.267 2.111 -0.465 0.899 -2.192 1.884
H8 -11.000 1.009 2.550 -2.128 2.831 -1.460
H9 -1.832 0.257 0.973 -0.568 3.318 -2.393
H10 -1.543 0.529 0.252 0.658 1.356 -1.521
H11 -0.390 -0.121 0.098 -2.203 0.829 -0.214
H12 -1.278 -2.249 -1.608 1.386 0.020 0.454
H13 0.823 -0.450 -2.149 0.807 -0.938 -1.112
H14 -0.499 0.120 0.258 1.649 -1.472 2.276
H15 -0.184 -1.421 -0.130 1.283 -3.108 2.235
H16 -2.839 0.433 1.409 -0.031 -1.926 2.183

Bond to hydrogen, length, relaxed length, force on H away from its neighbour:
C1–H8 0.895 1.082 11.326
C1–H9 1.128 1.080 -1.621
C2–H10 1.130 1.083 -1.619
C3–H11 1.077 1.090 0.353
C5–H12 1.279 1.099 -3.008
C5–H13 1.028 1.090 2.237
C7–H14 1.111 1.096 -0.168
C7–H15 1.053 1.086 1.125
C7–H16 1.012 1.090 3.138